Computed conformers (gas phase, atoms numbered as in the SMILES, hydrogens last, ±0.1 kcal/mol)

**C[C@@H]1CC[C@H](c2ccccc2)C1=O**

conformer,shape,energy above the lowest (kcal/mol)
1,C4-C5-C6-C7 174°,0.00
2,C4-C5-C6-C7 106°,0.31
3,C4-C5-C6-C7 71°,0.56

**COC[C@@H](F)CN**

conformer,shape,energy above the lowest (kcal/mol)
1,C1-O2-C3-C4 177°; O2-C3-C4-F5 172°; C3-C4-C6-N7 -60°; C4-C6-N7-H16 174°,0.00
2,C1-O2-C3-C4 -179°; O2-C3-C4-F5 175°; C3-C4-C6-N7 178°; C4-C6-N7-H16 -177°,0.14
3,C1-O2-C3-C4 -177°; O2-C3-C4-F5 -177°; C3-C4-C6-N7 -56°; C4-C6-N7-H16 68°,0.18
4,C1-O2-C3-C4 77°; O2-C3-C4-F5 -80°; C3-C4-C6-N7 55°; C4-C6-N7-H16 -81°,0.39
5,C1-O2-C3-C4 176°; O2-C3-C4-F5 -72°; C3-C4-C6-N7 178°; C4-C6-N7-H16 59°,0.76

17
COC[C@@H](F)CN conformer 1, 0.00 kcal/mol
C -1.421 -0.403 -2.173
O -0.670 0.376 -1.271
C -0.919 -0.004 0.064
C -0.015 0.834 0.938
F -0.386 0.595 2.264
C 1.453 0.514 0.791
N 1.701 -0.880 1.139
H -1.198 -0.045 -3.174
H -1.152 -1.460 -2.096
H -2.494 -0.299 -1.984
H -0.698 -1.064 0.216
H -1.962 0.187 0.335
H -0.188 1.892 0.737
H 1.715 0.671 -0.255
H 2.019 1.230 1.395
H 2.660 -1.128 0.943
H 1.554 -1.015 2.130

17
COC[C@@H](F)CN conformer 2, 0.14 kcal/mol
C 0.338 -0.541 2.714
O 0.467 -0.598 1.312
C -0.729 -0.230 0.670
C -0.509 -0.343 -0.821
F -1.739 -0.075 -1.430
C 0.505 0.633 -1.354
N 0.680 0.424 -2.785
H 1.288 -0.848 3.140
H 0.103 0.474 3.047
H -0.449 -1.216 3.064
H -1.552 -0.891 0.964
H -1.010 0.799 0.926
H -0.230 -1.360 -1.096
H 1.448 0.440 -0.846
H 0.176 1.645 -1.083
H 1.392 1.041 -3.149
H -0.180 0.645 -3.270

17
COC[C@@H](F)CN conformer 3, 0.18 kcal/mol
C -1.799 1.772 0.180
O -1.097 0.586 0.479
C -0.558 -0.003 -0.679
C 0.115 -1.293 -0.268
F 0.688 -1.822 -1.426
C 1.199 -1.131 0.781
N 2.269 -0.204 0.452
H -2.182 2.166 1.116
H -1.139 2.514 -0.281
H -2.633 1.574 -0.499
H 0.176 0.660 -1.152
H -1.341 -0.216 -1.414
H -0.630 -2.010 0.081
H 0.725 -0.810 1.707
H 1.634 -2.115 0.958
H 1.926 0.746 0.428
H 2.648 -0.415 -0.462

17
COC[C@@H](F)CN conformer 4, 0.39 kcal/mol
C 1.668 -0.877 -1.151
O 0.609 0.050 -1.303
C -0.646 -0.464 -0.915
C -0.859 -0.521 0.584
F -0.225 -1.651 1.111
C -0.321 0.692 1.313
N -0.905 1.897 0.734
H 2.550 -0.422 -1.592
H 1.860 -1.107 -0.103
H 1.442 -1.809 -1.676
H -0.803 -1.463 -1.334
H -1.392 0.211 -1.332
H -1.927 -0.636 0.776
H -0.614 0.619 2.359
H 0.771 0.664 1.269
H -0.401 2.143 -0.109
H -0.808 2.674 1.371

**O=C(O)OC[C@@H]1CC[C@@]2(C#CC3CN(C#CF)C3)CCN[C@@H]2CO1**

conformer,shape,energy above the lowest (kcal/mol)
1,O1-C2-O3-H25 0°; O1-C2-O4-C5 0°; C2-O4-C5-C6 -81°; O4-C5-C6-C7 -59°,0.00
2,O1-C2-O3-H25 1°; O1-C2-O4-C5 1°; C2-O4-C5-C6 110°; O4-C5-C6-C7 -66°,1.62
3,O1-C2-O3-H25 -180°; O1-C2-O4-C5 2°; C2-O4-C5-C6 79°; O4-C5-C6-C7 -176°,1.65
4,O1-C2-O3-H25 0°; O1-C2-O4-C5 1°; C2-O4-C5-C6 177°; O4-C5-C6-C7 55°,2.35
5,O1-C2-O3-H25 -1°; O1-C2-O4-C5 -1°; C2-O4-C5-C6 -83°; O4-C5-C6-C7 -62°,2.42

**O=C(O)OC[C@@H]1CC[C@@]2(C#CC3CN(C#CF)C3)CCN[C@H]2CO1**

conformer,shape,energy above the lowest (kcal/mol)
1,O1-C2-O3-H25 1°; O1-C2-O4-C5 1°; C2-O4-C5-C6 98°; O4-C5-C6-C7 -36°; hydrogen bond N21-H···O24 2.29 Å,0.00
2,O1-C2-O3-H25 0°; O1-C2-O4-C5 1°; C2-O4-C5-C6 79°; O4-C5-C6-C7 -175°; hydrogen bond N21-H···O24 2.27 Å,5.14
3,O1-C2-O3-H25 0°; O1-C2-O4-C5 0°; C2-O4-C5-C6 80°; O4-C5-C6-C7 -170°,5.45
4,O1-C2-O3-H25 -178°; O1-C2-O4-C5 2°; C2-O4-C5-C6 -80°; O4-C5-C6-C7 -57°,7.05
5,O1-C2-O3-H25 178°; O1-C2-O4-C5 -2°; C2-O4-C5-C6 -179°; O4-C5-C6-C7 -170°,7.16